## Conformers, computed (gas phase, atoms numbered as in the SMILES, hydrogens last, ±0.4 kJ/mol)

### NC(=O)[C@H]1CCCC[C@H]1/C(=C\c1ncccn1)C(=O)O

conformer: shape, energy above the lowest (kJ/mol)
- 1: H21-N1-C2-O3 -4°; N1-C2-C4-C5 53°; C8-C9-C10-C11 -159°; C10-C11-C12-N13 3°; C9-C10-C18-O19 -123°; C2 on C4 axial; C10 on C9 equatorial; hydrogen bond O20-H···O3 1.65 Å, 0.0
- 2: H21-N1-C2-O3 -10°; N1-C2-C4-C5 125°; C8-C9-C10-C11 -121°; C10-C11-C12-N13 -21°; C9-C10-C18-O19 -92°; C2 on C4 equatorial; C10 on C9 axial; hydrogen bond O20-H···O3 1.72 Å, 6.0
- 3: H21-N1-C2-O3 -172°; N1-C2-C4-C5 143°; C8-C9-C10-C11 -140°; C10-C11-C12-N13 -19°; C9-C10-C18-O19 -169°; C2 on C4 axial; C10 on C9 equatorial, 11.3
- 4: H21-N1-C2-O3 160°; N1-C2-C4-C5 -33°; C8-C9-C10-C11 -124°; C10-C11-C12-N13 -152°; C9-C10-C18-O19 59°; C2 on C4 equatorial; C10 on C9 axial; hydrogen bond N1-H···O19 2.21 Å, 16.6

### NC(=O)[C@H]1CCCC[C@@H]1/C(=C\c1ncccn1)C(=O)O

- 1: H21-N1-C2-O3 -8°; N1-C2-C4-C5 127°; C8-C9-C10-C11 128°; C10-C11-C12-N13 145°; C9-C10-C18-O19 -23°; C2 on C4 equatorial; C10 on C9 equatorial, 0.0
- 2: H21-N1-C2-O3 -167°; N1-C2-C4-C5 130°; C8-C9-C10-C11 125°; C10-C11-C12-N13 -32°; C9-C10-C18-O19 -28°; C2 on C4 equatorial; C10 on C9 equatorial, 0.1
- 3: H21-N1-C2-O3 167°; N1-C2-C4-C5 -86°; C8-C9-C10-C11 106°; C10-C11-C12-N13 -147°; C9-C10-C18-O19 -174°; C2 on C4 equatorial; C10 on C9 equatorial; hydrogen bond N1-H···N17 2.07 Å, 5.5
- 4: H21-N1-C2-O3 -161°; N1-C2-C4-C5 128°; C8-C9-C10-C11 -78°; C10-C11-C12-N13 -107°; C9-C10-C18-O19 -12°; C2 on C4 equatorial; C10 on C9 equatorial; hydrogen bond N1-H···N13 2.11 Å, 13.2
- 5: H21-N1-C2-O3 -164°; N1-C2-C4-C5 131°; C8-C9-C10-C11 -60°; C10-C11-C12-N13 113°; C9-C10-C18-O19 -17°; C2 on C4 equatorial; C10 on C9 equatorial; hydrogen bond N1-H···N17 2.20 Å, 13.3

### NC(=O)[C@H]1CCCC[C@H]1C(O)(O)c1c[nH]nn1

- 1: H18-N1-C2-O3 -173°; N1-C2-C4-C5 60°; C8-C9-C10-O11 44°; C9-C10-O11-H30 43°; C9-C10-O12-H31 178°; C2 on C4 axial; C10 on C9 equatorial; hydrogen bond O11-H···O3 1.74 Å, 0.0
- 2: H18-N1-C2-O3 162°; N1-C2-C4-C5 163°; C8-C9-C10-O11 48°; C9-C10-O11-H30 61°; C9-C10-O12-H31 162°; C2 on C4 axial; C10 on C9 equatorial; hydrogen bond N1-H···O12 2.28 Å, 10.7
- 3: H18-N1-C2-O3 -176°; N1-C2-C4-C5 57°; C8-C9-C10-O11 -71°; C9-C10-O11-H30 161°; C9-C10-O12-H31 38°; C2 on C4 axial; C10 on C9 equatorial; hydrogen bond O12-H···O3 1.74 Å, 11.8
- 4: H18-N1-C2-O3 -175°; N1-C2-C4-C5 58°; C8-C9-C10-O11 164°; C9-C10-O11-H30 -161°; C9-C10-O12-H31 42°; C2 on C4 axial; C10 on C9 equatorial; hydrogen bond O12-H···O3 1.75 Å, 13.6

### NC(=O)[C@H]1CCCC[C@H]1COc1cnccc1/C=N/O

- 1: H21-N1-C2-O3 -6°; N1-C2-C4-C5 93°; C8-C9-C10-O11 172°; C9-C10-O11-C12 -164°; C10-O11-C12-C13 -24°; C2 on C4 axial; C10 on C9 equatorial, 0.0
- 2: H21-N1-C2-O3 -7°; N1-C2-C4-C5 144°; C8-C9-C10-O11 -155°; C9-C10-O11-C12 -157°; C10-O11-C12-C13 -28°; C2 on C4 equatorial; C10 on C9 axial, 3.0
- 3: H21-N1-C2-O3 -180°; N1-C2-C4-C5 66°; C8-C9-C10-O11 -71°; C9-C10-O11-C12 177°; C10-O11-C12-C13 2°; C2 on C4 axial; C10 on C9 equatorial, 6.6
- 4: H21-N1-C2-O3 4°; N1-C2-C4-C5 -9°; C8-C9-C10-O11 -167°; C9-C10-O11-C12 -164°; C10-O11-C12-C13 -18°; C2 on C4 equatorial; C10 on C9 axial; hydrogen bond O20-H···O3 2.11 Å, 8.3
- 5: H21-N1-C2-O3 -10°; N1-C2-C4-C5 -51°; C8-C9-C10-O11 -177°; C9-C10-O11-C12 -164°; C10-O11-C12-C13 -24°; C2 on C4 axial; C10 on C9 equatorial, 19.0

### NC(=O)[C@H]1CCCC[C@@H]1COc1cnccc1/C=N/O

- 1: H21-N1-C2-O3 -167°; N1-C2-C4-C5 126°; C8-C9-C10-O11 -75°; C9-C10-O11-C12 -180°; C10-O11-C12-C13 -10°; C2 on C4 equatorial; C10 on C9 equatorial; hydrogen bond N1-H···N19 2.16 Å, 0.0
- 2: H21-N1-C2-O3 -170°; N1-C2-C4-C5 124°; C8-C9-C10-O11 -66°; C9-C10-O11-C12 -176°; C10-O11-C12-C13 -2°; C2 on C4 equatorial; C10 on C9 equatorial, 2.5
- 3: H21-N1-C2-O3 177°; N1-C2-C4-C5 106°; C8-C9-C10-O11 60°; C9-C10-O11-C12 77°; C10-O11-C12-C13 -102°; C2 on C4 equatorial; C10 on C9 equatorial, 19.5
- 4: H21-N1-C2-O3 -169°; N1-C2-C4-C5 -64°; C8-C9-C10-O11 63°; C9-C10-O11-C12 178°; C10-O11-C12-C13 91°; C2 on C4 equatorial; C10 on C9 equatorial, 22.0

### NC(=O)[C@H]1CCCC[C@@H]1COc1cnccc1/C=N\O

- 1: H21-N1-C2-O3 -161°; N1-C2-C4-C5 107°; C8-C9-C10-O11 -166°; C9-C10-O11-C12 -79°; C10-O11-C12-C13 -2°; C2 on C4 equatorial; C10 on C9 equatorial, 0.0
- 2: H21-N1-C2-O3 173°; N1-C2-C4-C5 108°; C8-C9-C10-O11 61°; C9-C10-O11-C12 180°; C10-O11-C12-C13 -1°; C2 on C4 equatorial; C10 on C9 equatorial, 0.6
- 3: H21-N1-C2-O3 -11°; N1-C2-C4-C5 -65°; C8-C9-C10-O11 61°; C9-C10-O11-C12 77°; C10-O11-C12-C13 6°; C2 on C4 equatorial; C10 on C9 equatorial, 4.3
- 4: H21-N1-C2-O3 -7°; N1-C2-C4-C5 -44°; C8-C9-C10-O11 59°; C9-C10-O11-C12 -179°; C10-O11-C12-C13 -1°; C2 on C4 equatorial; C10 on C9 equatorial, 4.8
- 5: H21-N1-C2-O3 -10°; N1-C2-C4-C5 -52°; C8-C9-C10-O11 -65°; C9-C10-O11-C12 -173°; C10-O11-C12-C13 -14°; C2 on C4 equatorial; C10 on C9 equatorial, 6.0